Conformers (computed, isolated molecules, atoms numbered as in the SMILES, hydrogens last, machine-learned potential, ±0.1 kcal/mol)

O=CN(CCl)CCC(=O)O

| conformer | shape | energy above the lowest (kcal/mol) |
| --- | --- | --- |
| 1 | O1-C2-N3-C4 -173°; C2-N3-C4-Cl5 94°; C2-N3-C6-C7 79°; N3-C6-C7-C8 67°; C6-C7-C8-O9 6° | 0.00 |
| 2 | O1-C2-N3-C4 -175°; C2-N3-C4-Cl5 97°; C2-N3-C6-C7 -73°; N3-C6-C7-C8 -179°; C6-C7-C8-O9 2° | 2.08 |
| 3 | O1-C2-N3-C4 6°; C2-N3-C4-Cl5 96°; C2-N3-C6-C7 113°; N3-C6-C7-C8 -68°; C6-C7-C8-O9 -18° | 2.09 |
| 4 | O1-C2-N3-C4 179°; C2-N3-C4-Cl5 104°; C2-N3-C6-C7 103°; N3-C6-C7-C8 -58°; C6-C7-C8-O9 92° | 2.81 |
| 5 | O1-C2-N3-C4 5°; C2-N3-C4-Cl5 102°; C2-N3-C6-C7 134°; N3-C6-C7-C8 -50°; C6-C7-C8-O9 118° | 2.94 |

FC(F)(F)[C@@H]1CC[C@@H]([SiH3])C1

| conformer | shape | energy above the lowest (kcal/mol) |
| --- | --- | --- |
| 1 | F1-C2-C5-C6 63° | 0.00 |
| 2 | F1-C2-C5-C6 55° | 1.42 |

C=CNc1cncnc1Nc1cnsc1

| conformer | shape | energy above the lowest (kcal/mol) |
| --- | --- | --- |
| 1 | C1-C2-N3-C4 10°; C2-N3-C4-C5 107°; N8-C9-N10-C11 -1°; C9-N10-C11-C12 -176° | 0.00 |
| 2 | C1-C2-N3-C4 144°; C2-N3-C4-C5 -24°; N8-C9-N10-C11 4°; C9-N10-C11-C12 170° | 1.22 |
| 3 | C1-C2-N3-C4 -11°; C2-N3-C4-C5 -106°; N8-C9-N10-C11 1°; C9-N10-C11-C12 -5° | 1.60 |
| 4 | C1-C2-N3-C4 -155°; C2-N3-C4-C5 103°; N8-C9-N10-C11 2°; C9-N10-C11-C12 174° | 1.69 |

COc1c(C(F)(F)F)ccc2nc(C)oc12

| conformer | shape | energy above the lowest (kcal/mol) |
| --- | --- | --- |
| 1 | C1-O2-C3-C4 -179°; C3-C4-C5-F6 180° | 0.00 |
| 2 | C1-O2-C3-C4 -127°; C3-C4-C5-F6 177° | 0.23 |

CS(=O)(=O)[C@@H]1CC[C@@H](C(=O)c2ncco2)N[C@@H](CO)S[C@H]1C#N

| conformer | shape | energy above the lowest (kcal/mol) |
| --- | --- | --- |
| 1 | C1-S2-C5-C6 -153°; C7-C8-C9-O10 110°; C8-C9-C11-N12 169°; N16-C17-C18-O19 54°; C17-C18-O19-H39 102°; hydrogen bond N16-H···O10 2.14 Å; hydrogen bond O19-H···N23 2.24 Å | 0.00 |
| 2 | C1-S2-C5-C6 -149°; C7-C8-C9-O10 -1°; C8-C9-C11-N12 3°; N16-C17-C18-O19 53°; C17-C18-O19-H39 71°; hydrogen bond N16-H···N12 2.23 Å | 2.11 |
| 3 | C1-S2-C5-C6 -150°; C7-C8-C9-O10 106°; C8-C9-C11-N12 169°; N16-C17-C18-O19 63°; C17-C18-O19-H39 85° | 2.39 |
| 4 | C1-S2-C5-C6 -152°; C7-C8-C9-O10 14°; C8-C9-C11-N12 12°; N16-C17-C18-O19 -53°; C17-C18-O19-H39 41°; hydrogen bond O19-H···N16 2.26 Å | 3.64 |
| 5 | C1-S2-C5-C6 55°; C7-C8-C9-O10 111°; C8-C9-C11-N12 -7°; N16-C17-C18-O19 -68°; C17-C18-O19-H39 61°; hydrogen bond O19-H···O10 2.28 Å | 3.83 |

CS(=O)(=O)[C@@H]1CC[C@@H](C(=O)c2ncco2)N[C@H](CO)S[C@@H]1C#N

| conformer | shape | energy above the lowest (kcal/mol) |
| --- | --- | --- |
| 1 | C1-S2-C5-C6 56°; C7-C8-C9-O10 22°; C8-C9-C11-N12 7°; N16-C17-C18-O19 -47°; C17-C18-O19-H39 -61° | 0.00 |
| 2 | C1-S2-C5-C6 57°; C7-C8-C9-O10 122°; C8-C9-C11-N12 -9°; N16-C17-C18-O19 58°; C17-C18-O19-H39 -72°; hydrogen bond O19-H···O10 2.16 Å | 0.78 |
| 3 | C1-S2-C5-C6 53°; C7-C8-C9-O10 135°; C8-C9-C11-N12 -5°; N16-C17-C18-O19 54°; C17-C18-O19-H39 60°; hydrogen bond N16-H···O19 2.20 Å | 3.90 |
| 4 | C1-S2-C5-C6 57°; C7-C8-C9-O10 112°; C8-C9-C11-N12 -7°; N16-C17-C18-O19 173°; C17-C18-O19-H39 177°; hydrogen bond N16-H···O10 2.14 Å | 4.10 |
| 5 | C1-S2-C5-C6 178°; C7-C8-C9-O10 110°; C8-C9-C11-N12 -5°; N16-C17-C18-O19 -59°; C17-C18-O19-H39 -79°; hydrogen bond N16-H···O10 2.13 Å | 6.24 |